Calculated positions (Å) and forces (kcal/mol/Å, ±0.2), a distorted molecule. Atoms in the order of the SMILES, hydrogens last

# BrC[SiH2][C@H]1CO1

Energy above the relaxed shape: 3.3 kcal/mol

13
positions, forces
Br -2.586 1.327 -0.989 -11.0 2.1 0.3
C -0.732 1.296 -1.490 6.7 -32.5 8.6
Si -0.017 -0.376 -0.916 1.9 34.3 11.7
C -0.087 -0.441 0.969 -14.7 5.3 2.7
C 1.074 -0.905 1.720 -10.7 10.1 16.0
O 0.807 0.513 1.646 3.1 -21.7 -13.6
H -0.636 1.472 -2.537 -3.7 -0.2 -17.5
H -0.255 2.092 -0.985 10.1 19.5 14.8
H 1.383 -0.416 -1.333 7.8 -2.0 0.6
H -0.742 -1.431 -1.546 -12.2 -17.4 -7.0
H -1.054 -0.526 1.497 11.3 0.9 -10.2
H 0.919 -1.307 2.709 -1.5 -2.1 2.6
H 1.929 -1.300 1.217 12.9 3.8 -8.9